Vibrations of COc1ccc([C@H]2C(=O)OC[C@H]2N(C)C)cc1, C13H17NO3 (calculated, isolated molecules, harmonic)

Vibrational wavenumbers, cm⁻¹: 14, 53, 75, 87, 99, 118, 160, 174, 192, 234, 257, 261, 270, 313, 336, 350, 380, 421, 423, 435, 495, 520, 529, 568, 638, 661, 688, 706, 744, 800, 817, 828, 838, 895, 911, 946, 961, 966, 1031, 1057, 1070, 1083, 1084, 1099, 1114, 1131, 1138, 1183, 1184, 1200, 1202, 1213, 1229, 1237, 1244, 1272, 1287, 1306, 1320, 1338, 1358, 1367, 1380, 1414, 1444, 1457, 1476, 1480, 1498, 1500, 1506, 1511, 1518, 1518, 1535, 1556, 1629, 1663, 1848, 2903, 2938, 2944, 3022, 3065, 3085, 3088, 3090, 3095, 3129, 3133, 3135, 3158, 3178, 3201, 3221, 3226
Zero-point energy: 179.3 kcal/mol
Entropy at 298.15 K (vibrations below 60 cm^-1 counted as 60): 529.4 J/(mol K)
Rotational constants (GHz): 0.778, 0.292, 0.246